Computed vibrations (gas phase, harmonic)

**NCCC(=O)NCBr, C4H9BrN2O**

Harmonic vibrations (cm^-1): 44, 61, 84, 188, 190, 288, 305, 333, 398, 486, 571, 613, 691, 783, 808, 854, 915, 956, 1009, 1028, 1103, 1152, 1168, 1252, 1266, 1290, 1314, 1322, 1383, 1430, 1465, 1475, 1521, 1581, 1659, 1762, 3020, 3036, 3085, 3120, 3135, 3217, 3458, 3502, 3589
Zero-point energy: 88.5 kcal/mol
Entropy at 298.15 K (vibrations below 60 cm^-1 counted as 60): 407.5 J/(mol K)
Rotational constants (GHz): 2.506, 0.625, 0.546

**NCCC(=O)NCC(F)(F)F, C5H9F3N2O**

Harmonic vibrations (cm^-1): 31, 45, 57, 84, 172, 203, 251, 279, 300, 329, 372, 431, 497, 536, 548, 605, 674, 687, 764, 839, 854, 861, 920, 962, 1015, 1026, 1100, 1141, 1172, 1199, 1206, 1266, 1299, 1317, 1323, 1338, 1380, 1427, 1430, 1469, 1477, 1520, 1597, 1658, 1752, 3020, 3040, 3080, 3086, 3125, 3149, 3468, 3502, 3589
Zero-point energy: 97.9 kcal/mol
Entropy at 298.15 K (vibrations below 60 cm^-1 counted as 60): 443.6 J/(mol K)
Rotational constants (GHz): 1.747, 0.656, 0.550

**NCCC(=O)NCC(N)=O, C5H11N3O2**

Harmonic vibrations (cm^-1): 41, 43, 93, 150, 176, 196, 255, 302, 316, 346, 406, 448, 492, 537, 582, 664, 696, 753, 781, 835, 856, 901, 922, 961, 1024, 1030, 1104, 1124, 1150, 1164, 1275, 1291, 1317, 1325, 1358, 1387, 1409, 1431, 1467, 1472, 1520, 1601, 1628, 1659, 1713, 1766, 3018, 3038, 3069, 3084, 3120, 3155, 3474, 3503, 3518, 3590, 3705
Zero-point energy: 111.9 kcal/mol
Entropy at 298.15 K (vibrations below 60 cm^-1 counted as 60): 427.7 J/(mol K)
Rotational constants (GHz): 2.344, 0.746, 0.623

**NCCC(=O)NCC1CC1, C7H14N2O**

Harmonic vibrations (cm^-1): 30, 70, 80, 92, 167, 188, 259, 291, 297, 346, 359, 484, 497, 591, 673, 749, 782, 797, 836, 852, 858, 914, 941, 960, 969, 1022, 1038, 1053, 1082, 1102, 1121, 1136, 1161, 1201, 1204, 1229, 1272, 1312, 1319, 1324, 1370, 1382, 1429, 1436, 1468, 1475, 1482, 1519, 1520, 1597, 1657, 1731, 3013, 3034, 3050, 3083, 3106, 3119, 3143, 3149, 3156, 3230, 3246, 3499, 3511, 3586
Zero-point energy: 133.9 kcal/mol
Entropy at 298.15 K (vibrations below 60 cm^-1 counted as 60): 432.3 J/(mol K)
Rotational constants (GHz): 2.650, 0.678, 0.598

**NCCC(=O)NCF, C4H9FN2O**

Harmonic vibrations (cm^-1): 57, 85, 90, 176, 226, 295, 310, 358, 457, 529, 623, 696, 770, 846, 856, 923, 966, 1009, 1023, 1099, 1138, 1158, 1188, 1261, 1309, 1320, 1324, 1380, 1428, 1438, 1470, 1508, 1520, 1589, 1658, 1768, 3020, 3039, 3086, 3098, 3128, 3172, 3480, 3503, 3589
Zero-point energy: 90.0 kcal/mol
Entropy at 298.15 K (vibrations below 60 cm^-1 counted as 60): 387.8 J/(mol K)
Rotational constants (GHz): 2.850, 1.336, 1.021

**NCCC(=O)NCS, C4H10N2OS**

Harmonic vibrations (cm^-1): 48, 89, 96, 182, 199, 271, 300, 327, 351, 427, 495, 582, 676, 691, 747, 777, 846, 876, 924, 962, 1028, 1071, 1105, 1125, 1161, 1269, 1301, 1306, 1318, 1338, 1384, 1431, 1464, 1465, 1521, 1580, 1658, 1733, 2703, 3015, 3036, 3084, 3100, 3115, 3164, 3482, 3502, 3587
Zero-point energy: 94.2 kcal/mol
Entropy at 298.15 K (vibrations below 60 cm^-1 counted as 60): 401.2 J/(mol K)
Rotational constants (GHz): 2.939, 0.918, 0.778